Reaction enthalpies from bond strengths (computed, gas phase, 298.15 K, bond dissociation enthalpies in kcal/mol, ±0.5 kcal/mol)

Cc1ncnc(Cl)n1 + F -> Cc1ncnc(F)n1 + Cl; broken C-Cl in Cc1ncnc(Cl)n1 92.7, F-H in F 136.3; formed C-F in Cc1ncnc(F)n1 129.3, Cl-H in Cl 103.0; ΔH 229.0 - 232.3 = -3.3 kcal/mol